# Reaction enthalpies from bond strengths (computed, isolated molecules, 298.15 K, bond dissociation enthalpies in kJ/mol, machine-learned potential, ±2 kJ/mol)

CC(=O)NCC=CCC(=O)O + hydrogen chloride (Cl) → CC(=O)NCC=CCCl + formic acid (O=CO); broken C-C in CC(=O)NCC=CCC(=O)O 333.9, Cl-H in hydrogen chloride (Cl) 431.1; formed C-Cl in CC(=O)NCC=CCCl 292.8, C-H in formic acid (O=CO) 411.6; ΔH 765.0 - 704.4 = 60.6 kJ/mol